Bonds broken and formed (calculated, gas phase, 298.15 K, bond dissociation enthalpies in kJ/mol, ±1.9 kJ/mol)

CC(C)CCBr + chloromethane (CCl) -> CCC(C)C + ClCBr: ΔH 20 kJ/mol
  broken: C-C in CC(C)CCBr 376, C-Cl in chloromethane (CCl) 350
  formed: C-C in CCC(C)C 373, C-Cl in ClCBr 333